Bond strengths of CC(=O)OCC=CCl (calculated, isolated molecules, 298.15 K, machine-learned potential, ±0.5 kcal/mol)

| bond | radicals formed | bond dissociation enthalpy (kcal/mol) |
| --- | --- | --- |
| C-H | CC(=O)OC[C]=CCl + [H] | 110.7 |
| C-H | CC(=O)OCC=[C]Cl + [H] | 109.0 |
| C-C | [CH2]OC(C)=O + [CH]=CCl | 100.6 |
| C-O | C[C]=O + [O]CC=CCl | 99.8 |
| C-H | [CH2]C(=O)OCC=CCl + [H] | 98.6 |
| C-Cl | [CH]=CCOC(C)=O + [Cl] | 95.1 |
| C-C | [CH3] + O=[C]OCC=CCl | 94.4 |
| C-H | CC(=O)O[CH]C=CCl + [H] | 82.6 |
| C-O | CC([O])=O + [CH2]C=CCl | 71.7 |